Calculated positions (Å), relaxed molecules. Atoms in the order of the SMILES, hydrogens last

NC[C@H]1CC[C@@H](c2ccccc2)C1=O

N1: at (2.673, 0.827, 0.745)
C2: at (2.010, 1.890, 1.502)
C3: at (0.515, 1.873, 1.224)
C4: at (0.076, 2.193, -0.201)
C5: at (-1.317, 1.555, -0.319)
C6: at (-1.246, 0.252, 0.503)
C7: at (-1.013, -0.991, -0.319)
C8: at (-2.016, -1.953, -0.421)
C9: at (-1.836, -3.094, -1.196)
C10: at (-0.643, -3.288, -1.881)
C11: at (0.369, -2.338, -1.779)
C12: at (0.188, -1.200, -1.002)
C13: at (-0.096, 0.502, 1.485)
O14: at (0.290, -0.280, 2.320)
H15: at (2.535, -0.055, 1.223)
H16: at (3.669, 0.989, 0.714)
H17: at (2.416, 2.848, 1.177)
H18: at (2.170, 1.810, 2.581)
H19: at (0.012, 2.558, 1.918)
H20: at (0.059, 3.263, -0.402)
H21: at (0.774, 1.731, -0.899)
H22: at (-2.059, 2.221, 0.124)
H23: at (-1.609, 1.371, -1.350)
H24: at (-2.152, 0.101, 1.090)
H25: at (-2.946, -1.809, 0.114)
H26: at (-2.624, -3.831, -1.259)
H27: at (-0.498, -4.175, -2.481)
H28: at (1.305, -2.487, -2.298)
H29: at (0.996, -0.484, -0.913)

Angles: N1–C2–C3 110°, C2–C3–C4 117°, C2–C3–C13 112°, C4–C3–C13 104°, C3–C4–C5 104°, C4–C5–C6 106°, C5–C6–C7 114°, C5–C6–C13 104°, C7–C6–C13 112°, C6–C7–C8 120°, C6–C7–C12 121°, C8–C7–C12 119°, C7–C8–C9 121°, C8–C9–C10 120°, C9–C10–C11 120°, C10–C11–C12 120°, C7–C12–C11 121°, C3–C13–C6 110°, C3–C13–O14 125°, C6–C13–O14 125°

C6 [C@@H]: H24, C7, C13 clockwise seen from C5

CC(C)(C)[C@H]1N[C@@H]1CCl

C1: at (0.550, -1.743, 0.342)
C2: at (0.124, -0.666, -0.651)
C3: at (1.359, -0.147, -1.388)
C4: at (-0.860, -1.268, -1.655)
C5: at (-0.546, 0.525, 0.007)
N6: at (-1.558, 0.387, 1.068)
C7: at (-0.243, 0.985, 1.373)
C8: at (-0.298, 2.439, 1.711)
Cl9: at (1.277, 3.215, 1.358)
H10: at (0.994, -2.577, -0.201)
H11: at (-0.295, -2.142, 0.906)
H12: at (1.297, -1.375, 1.045)
H13: at (1.860, -0.962, -1.914)
H14: at (2.068, 0.300, -0.690)
H15: at (1.085, 0.611, -2.121)
H16: at (-1.751, -1.643, -1.149)
H17: at (-1.176, -0.520, -2.383)
H18: at (-0.399, -2.096, -2.195)
H19: at (-0.813, 1.301, -0.705)
H20: at (-1.571, -0.568, 1.407)
H21: at (0.449, 0.398, 1.962)
H22: at (-1.052, 2.940, 1.112)
H23: at (-0.501, 2.606, 2.765)

Angles: C1–C2–C3 109°, C1–C2–C4 109°, C1–C2–C5 113°, C3–C2–C4 110°, C3–C2–C5 107°, C4–C2–C5 108°, C2–C5–N6 123°, C2–C5–C7 124°, N6–C5–C7 60°, C5–N6–C7 60°, C5–C7–N6 60°, C5–C7–C8 120°, N6–C7–C8 114°, C7–C8–Cl9 110°